**Calculated vibrations (isolated molecules, harmonic)**

**O=C1C[C@@H](C2CC2)CN1Br, C7H10BrNO**

Vibrational wavenumbers, cm⁻¹: 64, 71, 111, 158, 177, 201, 255, 306, 366, 451, 536, 572, 623, 718, 786, 835, 854, 907, 920, 945, 949, 998, 1052, 1064, 1079, 1122, 1137, 1158, 1173, 1198, 1204, 1224, 1238, 1263, 1278, 1324, 1343, 1387, 1447, 1471, 1475, 1520, 1532, 1796, 3014, 3042, 3053, 3114, 3138, 3144, 3147, 3151, 3231, 3244
Zero-point energy: 102.3 kcal/mol
Entropy at 298.15 K (vibrations below 60 cm^-1 counted as 60): 420.0 J/(mol K)
Rotational constants (GHz): 2.256, 0.450, 0.384

**CC[C@@](C)(COC(F)(F)F)n1cnnc1O, C8H12F3N3O2**

Vibrational wavenumbers, cm⁻¹: 14, 34, 39, 61, 104, 108, 152, 208, 213, 237, 238, 306, 314, 341, 344, 358, 386, 424, 440, 462, 513, 566, 606, 626, 630, 668, 699, 722, 748, 797, 820, 858, 908, 947, 962, 978, 1025, 1048, 1066, 1089, 1111, 1160, 1193, 1199, 1211, 1225, 1248, 1266, 1283, 1292, 1318, 1362, 1370, 1388, 1419, 1425, 1443, 1493, 1504, 1507, 1510, 1515, 1522, 1528, 1576, 1616, 3047, 3049, 3057, 3068, 3098, 3125, 3128, 3136, 3137, 3150, 3294, 3798
Zero-point energy: 135.6 kcal/mol
Entropy at 298.15 K (vibrations below 60 cm^-1 counted as 60): 522.9 J/(mol K)
Rotational constants (GHz): 0.786, 0.366, 0.322